Conformers, computed (isolated molecules, atoms numbered as in the SMILES, hydrogens last, ±0.1 kcal/mol)

CC(C)[C@@H]1C[C@H](/C=N/[C@@H]2CCCc3ncncc3CC2)[C@H]1CCO

conformer	shape	ΔE (kcal/mol)
1	C1-C2-C4-C5 -67°; C5-C6-C7-N8 162°; C7-N8-C9-C10 -123°; C6-C21-C22-C23 -63°; C21-C22-C23-O24 78°; hydrogen bond O24-H···N8 1.91 Å	0.00
2	C1-C2-C4-C5 172°; C5-C6-C7-N8 -38°; C7-N8-C9-C10 -130°; C6-C21-C22-C23 47°; C21-C22-C23-O24 -77°	1.03
3	C1-C2-C4-C5 176°; C5-C6-C7-N8 -130°; C7-N8-C9-C10 -129°; C6-C21-C22-C23 -85°; C21-C22-C23-O24 64°; hydrogen bond O24-H···N8 1.88 Å	1.26
4	C1-C2-C4-C5 72°; C5-C6-C7-N8 130°; C7-N8-C9-C10 -127°; C6-C21-C22-C23 -171°; C21-C22-C23-O24 176°	2.26
5	C1-C2-C4-C5 -64°; C5-C6-C7-N8 -52°; C7-N8-C9-C10 -124°; C6-C21-C22-C23 66°; C21-C22-C23-O24 77°	2.48

CS[C@@H](O)/C=C\C(=O)F

conformer	shape	ΔE (kcal/mol)
1	C1-S2-C3-O4 63°; S2-C3-O4-H14 66°; S2-C3-C5-C6 -90°; C5-C6-C7-O8 1°; hydrogen bond O4-H···O8 1.82 Å	0.00
2	C1-S2-C3-O4 -62°; S2-C3-O4-H14 -55°; S2-C3-C5-C6 87°; C5-C6-C7-O8 -1°	0.54
3	C1-S2-C3-O4 167°; S2-C3-O4-H14 -61°; S2-C3-C5-C6 103°; C5-C6-C7-O8 -7°	0.55
4	C1-S2-C3-O4 65°; S2-C3-O4-H14 -162°; S2-C3-C5-C6 167°; C5-C6-C7-O8 12°; hydrogen bond O4-H···O8 2.09 Å	1.68